# Bonds broken and formed, computed (gas phase, 298.15 K, bond dissociation enthalpies in kcal/mol, ±0.5 kcal/mol)

CP(C)c1coc(S)c1 + chlorine (ClCl) -> hydrogen chloride (Cl) + CP(CCl)c1coc(S)c1: ΔH -26.7 kcal/mol
  broken: H-C in CP(C)c1coc(S)c1 98.3, Cl-Cl in chlorine (ClCl) 57.8
  formed: H-Cl in hydrogen chloride (Cl) 103.0, C-Cl in CP(CCl)c1coc(S)c1 79.8